Tautomers, computed (gas phase, 298.15 K, ±0.018 eV):

tautomer A: tautomer B, ΔH (A to B) (eV), ΔG (A to B) (eV), B at equilibrium (%)
- CC(C)CC(O)=NCO: CC(C)CC(=O)NCO, -0.620, -0.621, >99
- CC(C)C=C(O)NCO: CC(C)CC(=O)NCO, -1.172, -1.150, >99